Proton affinities (computed, gas phase, 298.15 K, ±2 kJ/mol):

CC(=O)NC1CN(S(C)(=O)=O)CCO1

ion formed                       atom  proton affinity (kJ/mol)
CC(=[OH+])NC1CN(S(C)(=O)=O)CCO1  O     935

COCCC(O)=CC1CO1

ion formed            atom  proton affinity (kJ/mol)
COCCC(O)=CC1C[OH+]1   O     888
C[OH+]CCC(O)=CC1CO1   O     888
COCCC([OH2+])=CC1CO1  O     885

O=CCC(O)c1ccco1

ion formed            atom  proton affinity (kJ/mol)
OC(CC=[OH+])c1ccco1   O     849
O=CCC([OH2+])c1ccco1  O     842